Enthalpies of isomers (computed, isolated molecules, 298.15 K)

C8H16O2Si (±0.009 eV):

isomer: ΔH relative to the lowest isomer listed (eV)
CC(C)(C)[C@@H](O)/C=C\C(=O)[SiH3]: 0.079
CC(C)(C)[C@@H](O)/C=C/C(=O)[SiH3]: 0.000

C8H13BrO (±0.009 eV):

C=C(C)CC[C@@H](Br)[C@H]1CO1: 0.059
C=C(C)CC[C@@H](Br)[C@@H]1CO1: 0.000

C8H13FO (±0.009 eV):

C=CO[C@@H](/C=C\CF)CC: 0.053
C=CO[C@@H](/C=C/CF)CC: 0.000

C7H12O4S (±0.01 eV):

COC/C=C\C(=O)CS(C)(=O)=O: 0.060
COC/C=C/C(=O)CS(C)(=O)=O: 0.000

C9H9N (±0.02 eV):

C#CC/C=C/C=N/CC#C: 3.037
C#CC/C=C/C=N/C#CC: 2.822
CC#C[C@@H]1CCC=C1C#N: 0.558
Cc1ccc([C@@H]2C=N2)cc1: 0.182
C#Cc1cncc(CC)c1: 0.061
C#Cc1cnccc1CC: 0.000

C15H30NP (±0.012 eV):

CN(C)[C@@H]1C[C@@H]2C[C@](P(C)C)(C(C)(C)C)C[C@H]21: 0.768
CN(C)[C@@H]1C[C@@H]2C[C@@](P(C)C)(C(C)(C)C)C[C@H]21: 0.767
CN(C)[C@@H]1C[C@@H]2C[C@@](P(C)C)(C(C)(C)C)C[C@@H]21: 0.038
CN(C)[C@@H]1C[C@@H]2C[C@](P(C)C)(C(C)(C)C)C[C@@H]21: 0.000

C9H9N3 (±0.02 eV):

N#C[C@@H]1CN1c1ccc(N)cc1: 0.426
N#CC/C=N/Cc1ccncc1: 0.000

C8H10O3 (±0.02 eV):

C#CCCOC(=O)/C=C/CO: 1.438
CC#CCOC(=O)/C=C/CO: 1.402
O=C(O)/C=C/C=C/C=C/CO: 0.079
O=C(O)C/C=C/C=C/C=C/O: 0.000